Computed vibrations (gas phase, harmonic):

ClCC1=C[C@H]1Oc1ccccc1, C10H9ClO:

Harmonic vibrations (cm^-1): 33, 48, 58, 119, 160, 204, 239, 368, 409, 419, 425, 514, 587, 613, 631, 706, 707, 766, 774, 786, 839, 842, 906, 927, 978, 982, 997, 1012, 1033, 1050, 1069, 1104, 1111, 1170, 1192, 1195, 1256, 1267, 1292, 1326, 1359, 1372, 1481, 1491, 1531, 1636, 1651, 1809, 3094, 3115, 3160, 3182, 3190, 3204, 3210, 3215, 3284
Zero-point energy: 425 kJ/mol
Entropy at 298.15 K (vibrations below 60 cm^-1 counted as 60): 437.3 J/(mol K)
Rotational constants (GHz): 1.369, 0.521, 0.400

C=CC[C@@H]1CC[C@H](C=O)CC1, C10H16O:

Harmonic vibrations (cm^-1): 49, 73, 90, 110, 169, 187, 236, 300, 333, 346, 401, 438, 442, 474, 568, 652, 701, 774, 797, 824, 897, 921, 934, 935, 944, 963, 985, 1000, 1022, 1066, 1067, 1095, 1112, 1118, 1165, 1188, 1204, 1230, 1271, 1291, 1305, 1321, 1325, 1346, 1354, 1371, 1383, 1391, 1393, 1412, 1423, 1458, 1482, 1486, 1492, 1496, 1507, 1694, 1778, 2895, 2982, 3000, 3004, 3015, 3030, 3033, 3035, 3062, 3072, 3078, 3083, 3095, 3133, 3144, 3234
Zero-point energy: 632 kJ/mol
Entropy at 298.15 K (vibrations below 60 cm^-1 counted as 60): 436.6 J/(mol K)
Rotational constants (GHz): 2.168, 0.583, 0.566

C=CC[C@@H]1CC[C@@H](C=O)CC1, C10H16O:

Harmonic vibrations (cm^-1): 48, 71, 81, 114, 156, 217, 232, 252, 312, 366, 388, 424, 444, 465, 529, 656, 704, 780, 800, 836, 890, 915, 932, 935, 950, 968, 1001, 1021, 1036, 1064, 1067, 1077, 1113, 1133, 1174, 1190, 1237, 1242, 1273, 1284, 1304, 1316, 1324, 1336, 1346, 1361, 1373, 1392, 1406, 1407, 1426, 1458, 1483, 1488, 1491, 1497, 1506, 1694, 1777, 2901, 2986, 2989, 3006, 3010, 3015, 3020, 3040, 3060, 3069, 3070, 3083, 3094, 3134, 3144, 3234
Zero-point energy: 632 kJ/mol
Entropy at 298.15 K (vibrations below 60 cm^-1 counted as 60): 439.1 J/(mol K)
Rotational constants (GHz): 3.126, 0.490, 0.446

C=C(C)c1cc(CF)on1, C7H8FNO:

Harmonic vibrations (cm^-1): 42, 68, 125, 132, 186, 228, 275, 355, 434, 484, 497, 598, 622, 650, 743, 778, 814, 922, 936, 947, 1003, 1026, 1026, 1052, 1073, 1100, 1132, 1235, 1265, 1301, 1414, 1428, 1444, 1483, 1488, 1496, 1514, 1516, 1661, 1696, 3049, 3065, 3115, 3117, 3140, 3157, 3247, 3293
Zero-point energy: 367 kJ/mol
Entropy at 298.15 K (vibrations below 60 cm^-1 counted as 60): 406.9 J/(mol K)
Rotational constants (GHz): 3.261, 0.741, 0.608

CN(C)[C@H]1CCSC[C@H]([Si](C)(C)C)[C@H]1C(F)F, C12H25F2NSSi:

Harmonic vibrations (cm^-1): 38, 62, 68, 76, 96, 118, 128, 138, 153, 162, 177, 184, 187, 211, 216, 222, 229, 244, 255, 257, 278, 284, 313, 334, 358, 367, 427, 435, 485, 525, 551, 571, 625, 649, 678, 682, 700, 702, 728, 738, 769, 782, 810, 860, 867, 870, 884, 900, 911, 964, 1000, 1034, 1054, 1072, 1079, 1095, 1108, 1121, 1125, 1143, 1165, 1189, 1195, 1222, 1243, 1249, 1278, 1288, 1291, 1294, 1298, 1309, 1321, 1340, 1347, 1370, 1386, 1412, 1433, 1442, 1450, 1458, 1460, 1463, 1464, 1470, 1472, 1475, 1480, 1482, 1490, 1502, 1508, 1518, 1526, 2948, 2963, 3016, 3023, 3024, 3027, 3028, 3032, 3037, 3040, 3045, 3067, 3088, 3093, 3096, 3099, 3104, 3105, 3109, 3109, 3112, 3114, 3115, 3138, 3165
Zero-point energy: 946 kJ/mol
Entropy at 298.15 K (vibrations below 60 cm^-1 counted as 60): 621.0 J/(mol K)
Rotational constants (GHz): 0.416, 0.316, 0.290